## Vibrations (calculated, gas phase, harmonic)

### N#CCC1=NNCC1, C5H7N3

Harmonic vibrations (cm^-1): 60, 100, 196, 307, 322, 359, 463, 530, 616, 730, 782, 861, 908, 922, 958, 969, 1046, 1071, 1084, 1194, 1201, 1242, 1274, 1328, 1359, 1377, 1445, 1464, 1485, 1518, 1673, 2300, 3015, 3034, 3050, 3121, 3124, 3132, 3574
Zero-point energy: 76.1 kcal/mol
Entropy at 298.15 K (vibrations below 60 cm^-1 counted as 60): 357.4 J/(mol K)
Rotational constants (GHz): 5.102, 1.290, 1.133

### OB(O)C1=NNCC1, C3H7BN2O2

Harmonic vibrations (cm^-1): 80, 136, 141, 252, 331, 433, 506, 559, 578, 630, 642, 683, 754, 874, 911, 966, 1016, 1034, 1051, 1072, 1078, 1141, 1190, 1249, 1316, 1347, 1423, 1444, 1464, 1485, 1519, 1602, 3009, 3042, 3126, 3132, 3585, 3817, 3861
Zero-point energy: 75.0 kcal/mol
Entropy at 298.15 K (vibrations below 60 cm^-1 counted as 60): 359.0 J/(mol K)
Rotational constants (GHz): 4.497, 1.402, 1.092